## Reaction energies (computed, isolated molecules, 298.15 K, ±0.02 to 0.05 eV)

reaction	type	reaction enthalpy (eV)
C=CC=C(CC(C)O)C(=O)COC = C=CC=C(CC=C)C(=O)COC + O	reverse of the addition of water to the C=C bond	0.585
C=CC=C(CC=C)C(O)COC = C=CC=C(CC=C)C(=O)COC + [H][H]	reverse of the hydrogenation of the C=O bond	0.622
C=CCC(=CC(C)Br)C(=O)COC = C=CC=C(CC=C)C(=O)COC + Br	reverse of the addition of hydrogen bromide to the C=C bond	0.634
C=CC=C(CC(C)Cl)C(=O)COC = C=CC=C(CC=C)C(=O)COC + Cl	reverse of the addition of hydrogen chloride to the C=C bond	0.833
CC(Cl)Oc1sc(C(N)=O)c2c(C(N)=O)ccc(Cl)c12 + Cl = CCOc1sc(C(N)=O)c2c(C(N)=O)ccc(Cl)c12 + ClCl	reverse of the chlorination of a saturated carbon	1.322
CCOc1sc(C)c2c(C(N)=O)ccc(Cl)c12 + NC=O = CCOc1sc(C(N)=O)c2c(C(N)=O)ccc(Cl)c12 + C	reverse of the exchange of groups with methane	-0.385
CCOc1sc(C(N)=O)c2c(C(N)=O)cc(Cl)c(Cl)c12 + Cl = CCOc1sc(C(N)=O)c2c(C(N)=O)ccc(Cl)c12 + ClCl	reverse of the chlorination of the aromatic ring	1.163
CCOc1sc(C(N)=O)c2c(C(N)=O)cc([N+](=O)[O-])c(Cl)c12 + O = CCOc1sc(C(N)=O)c2c(C(N)=O)ccc(Cl)c12 + O[N+](=O)[O-]	reverse of the nitration of the aromatic ring with nitric acid	0.960
CC(=O)Nc1cocc1C(Cl)c1ccccc1 + Cl = CC(=O)Nc1cocc1Cc1ccccc1 + ClCl	reverse of the chlorination of a saturated carbon	1.226
CC(=O)Nc1cocc1Cc1cccc(Cl)c1 + Cl = CC(=O)Nc1cocc1Cc1ccccc1 + ClCl	reverse of the chlorination of the aromatic ring	1.263
O=C(CCl)Nc1cocc1Cc1ccccc1 + Cl = CC(=O)Nc1cocc1Cc1ccccc1 + ClCl	reverse of the chlorination of a saturated carbon	1.174
CC(=O)Nc1c(Cc2ccccc2)coc1Cl + Cl = CC(=O)Nc1cocc1Cc1ccccc1 + ClCl	reverse of the chlorination of the aromatic ring	1.113
COP(=O)(OCCl)Oc1ncccc1OC(C)=O + Cl = COP(=O)(OC)Oc1ncccc1OC(C)=O + ClCl	reverse of the chlorination of a saturated carbon	1.260
COP(=O)(OC)Oc1nccc(Cl)c1OC(C)=O + Cl = COP(=O)(OC)Oc1ncccc1OC(C)=O + ClCl	reverse of the chlorination of the aromatic ring	1.199
CC(=O)Oc1cccnc1O + COP(=O)(O)OC = COP(=O)(OC)Oc1ncccc1OC(C)=O + O	reverse of the hydrolysis of the phosphate	0.184
COP(=O)(OC)Oc1nccc([N+](=O)[O-])c1OC(C)=O + O = COP(=O)(OC)Oc1ncccc1OC(C)=O + O[N+](=O)[O-]	reverse of the nitration of the aromatic ring with nitric acid	0.941
Cc1ccc(C(C)(Cl)C(=O)O)cc1 + Cl = Cc1ccc(C(C)C(=O)O)cc1 + ClCl	reverse of the chlorination of a saturated carbon	1.122
Cc1ccc(C(C)C(=O)O)cc1Cl + Cl = Cc1ccc(C(C)C(=O)O)cc1 + ClCl	reverse of the chlorination of the aromatic ring	1.311
COC(=O)C(C)c1ccc(C)cc1 + O = Cc1ccc(C(C)C(=O)O)cc1 + CO	reverse of the esterification with methanol	0.222
Cc1ccc(C(CCl)C(=O)O)cc1 + Cl = Cc1ccc(C(C)C(=O)O)cc1 + ClCl	reverse of the chlorination of a saturated carbon	1.217
CC(=O)O + CC(C)(C)c1csc(N)n1 = CC(=O)Nc1nc(C(C)(C)C)cs1 + O	reverse of the hydrolysis of the C(=O)-N bond	-0.120
CC(C)(C)c1csc(NC(=O)CCl)n1 + Cl = CC(=O)Nc1nc(C(C)(C)C)cs1 + ClCl	reverse of the chlorination of a saturated carbon	1.128
CC(=O)Nc1nc(C(C)(C)CCl)cs1 + Cl = CC(=O)Nc1nc(C(C)(C)C)cs1 + ClCl	reverse of the chlorination of a saturated carbon	1.257
CC(=O)Nc1nc(C(C)(C)C)c(Cl)s1 + Cl = CC(=O)Nc1nc(C(C)(C)C)cs1 + ClCl	reverse of the chlorination of the aromatic ring	0.980
C=CCSC(C)=O + CC = C=C(C)CSC(C)=O + C	reverse of the exchange of groups with methane	-0.291
CC(=O)SCC(C)(C)Br = C=C(C)CSC(C)=O + Br	reverse of the addition of hydrogen bromide to the C=C bond	0.824
CC(=O)SCC(C)C = C=C(C)CSC(C)=O + [H][H]	reverse of the hydrogenation of the C=C bond	1.247
CON1CC(Cl)C(NC(C)=O)CC1=O + Cl = CON1CCC(NC(C)=O)CC1=O + ClCl	reverse of the chlorination of a saturated carbon	1.274
CC(=O)O + CON1CCC(N)CC1=O = CON1CCC(NC(C)=O)CC1=O + O	reverse of the hydrolysis of the C(=O)-N bond	-0.239
CC + CON1CCC(NC=O)CC1=O = CON1CCC(NC(C)=O)CC1=O + C	reverse of the exchange of groups with methane	-0.394
CON1CCC(NC(=O)CCl)CC1=O + Cl = CON1CCC(NC(C)=O)CC1=O + ClCl	reverse of the chlorination of a saturated carbon	1.143